Computed bond strengths (isolated molecules, 298.15 K, ±0.03 eV):

CC(=O)c1ccc2ccc(N)cc2n1:

bond: radicals formed; bond dissociation enthalpy (eV)
C-H: CC(=O)c1ccc2ccc(N)[c]c2n1 + [H]; 5.020
C-H: CC(=O)c1[c]cc2ccc(N)cc2n1 + [H]; 5.001
C-H: CC(=O)c1ccc2c[c]c(N)cc2n1 + [H]; 4.915
C-H: CC(=O)c1ccc2[c]cc(N)cc2n1 + [H]; 4.901
C-H: CC(=O)c1c[c]c2ccc(N)cc2n1 + [H]; 4.865
C-N: CC(=O)c1ccc2cc[c]cc2n1 + [NH2]; 4.566
C-H: [CH2]C(=O)c1ccc2ccc(N)cc2n1 + [H]; 4.145
C-C: C[C]=O + Nc1ccc2cc[c]nc2c1; 4.033
N-H: CC(=O)c1ccc2ccc([NH])cc2n1 + [H]; 3.964
C-C: [CH3] + Nc1ccc2ccc([C]=O)nc2c1; 3.833

CC(C)CNC(=O)c1cccc(C=O)c1:

C-H: CC(C)CNC(=O)c1cc[c]c(C=O)c1 + [H]; 4.925
C-H: CC(C)CNC(=O)c1c[c]cc(C=O)c1 + [H]; 4.908
C-H: CC(C)CNC(=O)c1[c]c(C=O)ccc1 + [H]; 4.886
C-H: CC(C)CNC(=O)c1[c]ccc(C=O)c1 + [H]; 4.821
N-H: CC(C)C[N]C(=O)c1cccc(C=O)c1 + [H]; 4.608
C-H: [CH2]C(C)CNC(=O)c1cccc(C=O)c1 + [H]; 4.416
C-C: CC(C)CN[C]=O + O=Cc1c[c]ccc1; 4.401
C-C: CC(C)CNC(=O)c1c[c]ccc1 + [CH]=O; 4.306
C-H: C[C](C)CNC(=O)c1cccc(C=O)c1 + [H]; 4.230
C-N: CC(C)C[NH] + O=[C]c1cccc(C=O)c1; 4.228
C-N: [CH2]C(C)C + [NH]C(=O)c1cccc(C=O)c1; 4.167
C-H: CC(C)[CH]NC(=O)c1cccc(C=O)c1 + [H]; 4.072
C-H: CC(C)CNC(=O)c1cccc([C]=O)c1 + [H]; 3.957
C-C: [CH3] + C[CH]CNC(=O)c1cccc(C=O)c1; 3.891
C-C: C[CH]C + [CH2]NC(=O)c1cccc(C=O)c1; 3.555

Cc1ccc2cccc(C(F)(F)F)c2c1:

C-F: Cc1ccc2cccc([C](F)F)c2c1 + [F]; 5.142
C-H: Cc1ccc2cc[c]c(C(F)(F)F)c2c1 + [H]; 4.935
C-H: Cc1ccc2c[c]cc(C(F)(F)F)c2c1 + [H]; 4.923
C-H: Cc1ccc2[c]ccc(C(F)(F)F)c2c1 + [H]; 4.910
C-H: Cc1c[c]c2cccc(C(F)(F)F)c2c1 + [H]; 4.906
C-H: Cc1[c]c2c(C(F)(F)F)cccc2cc1 + [H]; 4.899
C-H: Cc1[c]cc2cccc(C(F)(F)F)c2c1 + [H]; 4.892
C-C: Cc1ccc2ccc[c]c2c1 + F[C](F)F; 4.769
C-C: [CH3] + FC(F)(F)c1cccc2cc[c]cc12; 4.514
C-H: [CH2]c1ccc2cccc(C(F)(F)F)c2c1 + [H]; 3.862